## Computed reaction energies (isolated molecules, 298.15 K, machine-learned potential, ±0.6 kcal/mol)

| reaction | type | reaction enthalpy (kcal/mol) |
| --- | --- | --- |
| C=CCNC=C + hydrogen, [H][H] -> C=CNCCC | hydrogenation of the C=C bond | -30.6 |
| C=CCNC=C + hydrogen chloride, Cl -> C=CCNC(C)Cl | addition of hydrogen chloride to the C=C bond | -17.7 |
| CCCC(N)(N)C#N + water, O -> CCCC(N)(N)C(N)=O | addition of water to the C≡N bond | -21.6 |
| CCCC(N)(N)C#N + chlorine, ClCl -> CC(Cl)CC(N)(N)C#N + hydrogen chloride, Cl | chlorination of a saturated carbon | -29.8 |
| C#CCc1cc([Si](C)(C)C)[nH]n1 + nitric acid, O[N+](=O)[O-] -> C#CCc1n[nH]c([Si](C)(C)C)c1[N+](=O)[O-] + water, O | nitration of the aromatic ring with nitric acid | -31.2 |
| C#CCc1cc([Si](C)(C)C)[nH]n1 + chlorine, ClCl -> C#CCc1n[nH]c([Si](C)(C)C)c1Cl + hydrogen chloride, Cl | chlorination of the aromatic ring | -27.9 |